Reaction enthalpies from bond strengths, calculated (isolated molecules, 298.15 K, bond dissociation enthalpies in kcal/mol, ±0.5 kcal/mol)

COCOCC(C)(C)C + hydrogen peroxide, OO -> CC(C)(C)COO + COCO: ΔH -2.0 kcal/mol
  broken: O-C in COCOCC(C)(C)C 88.3, O-O in hydrogen peroxide, OO 50.1
  formed: O-O in CC(C)(C)COO 42.7, C-O in COCO 97.7

COCOCC(C)=O + hydrogen peroxide, OO -> acetic acid, CC(=O)O + COCOCO: ΔH -78.3 kcal/mol
  broken: C-C in COCOCC(C)=O 79.4, O-O in hydrogen peroxide, OO 50.1
  formed: C-O in acetic acid, CC(=O)O 109.3, C-O in COCOCO 98.5